**Geometry and vibrations of CN(C)C1(N(C)C)CCNS1, C7H17N3S (computed, isolated molecules, Å, at the energy minimum)**

28
CN(C)C1(N(C)C)CCNS1 C7H17N3S
C 0.73 2.13 0.96
N 1.10 0.80 0.51
C 2.31 0.89 -0.30
C 0.04 0.05 -0.14
N 0.56 -1.30 -0.39
C 0.92 -1.99 0.84
C -0.29 -2.15 -1.20
C -1.27 0.07 0.67
C -2.27 1.03 0.02
N -2.15 0.88 -1.43
S -0.47 0.87 -1.76
H 1.58 2.55 1.50
H -0.11 2.10 1.65
H 0.48 2.80 0.13
H 2.16 1.52 -1.19
H 3.10 1.33 0.30
H 2.61 -0.10 -0.63
H 1.45 -2.90 0.58
H 1.57 -1.36 1.44
H 0.04 -2.26 1.44
H -1.23 -2.43 -0.70
H -0.51 -1.68 -2.15
H 0.26 -3.07 -1.40
H -1.70 -0.94 0.64
H -1.07 0.30 1.71
H -3.29 0.82 0.32
H -2.03 2.06 0.27
H -2.53 -0.01 -1.71

Frequencies (harmonic, cm-1): 95, 97, 123, 197, 202, 219, 223, 245, 250, 256, 322, 349, 374, 403, 410, 447, 456, 513, 550, 577, 618, 710, 796, 885, 915, 932, 953, 1005, 1029, 1059, 1067, 1070, 1084, 1124, 1126, 1140, 1186, 1191, 1209, 1235, 1246, 1276, 1301, 1316, 1344, 1361, 1418, 1432, 1433, 1458, 1465, 1483, 1492, 1496, 1499, 1508, 1510, 1514, 1519, 1527, 1532, 2934, 2952, 2962, 2987, 3059, 3062, 3082, 3084, 3089, 3091, 3111, 3122, 3138, 3140, 3156, 3161, 3469
Zero-point energy: 156.3 kcal/mol
Entropy at 298.15 K (vibrations below 60 cm^-1 counted as 60): 445.1 J/(mol K)
Rotational constants (GHz): 1.158, 1.003, 0.780